Calculated heats of reaction (isolated molecules, 298.15 K, from a machine-learned potential, ±0.6 kcal/mol)

reaction: type; heat of reaction (kcal/mol)
ON=Cc1ncncn1 + ClCl -> ON=Cc1ncnc(Cl)n1 + Cl: chlorination of the aromatic ring; -29.8
ON=Cc1ncncn1 + O[N+](=O)[O-] -> O=[N+]([O-])c1ncnc(C=NO)n1 + O: nitration of the aromatic ring with nitric acid; -22.2
ON=Cc1ncncn1 + C -> C=NO + Cc1ncncn1: exchange of groups with methane; 2.6
ON=Cc1ncncn1 + [H][H] -> ONCc1ncncn1: hydrogenation of the C=N bond; -16.9